Distorted molecules, computed forces (meV/Å, ±9) and positions (Å). Atoms in the order of the SMILES, hydrogens last

NC(=O)[C@H]1O[C@H]1c1ccc([N+](=O)[O-])cc1

Energy above the relaxed shape: 4843 meV

atom Fx Fy Fz x y z
N1 1106 295 -1138 -0.300 2.857 -0.158
C2 -4446 287 -2473 -0.259 2.367 -1.387
O3 2273 45 1973 -1.243 2.357 -2.189
C4 4962 -681 -2419 0.981 1.865 -1.852
O5 253 1718 351 2.080 1.722 -0.848
C6 -4520 -1937 2087 1.594 0.594 -1.394
C7 3014 1620 2568 0.660 -0.288 -0.472
C8 12107 13883 -18117 1.050 -0.389 0.996
C9 -13923 -15133 17973 0.440 -1.009 1.702
C10 -1810 -52 -4369 -0.714 -1.819 1.384
N11 2436 2499 448 -1.546 -2.739 2.343
O12 -1969 -1079 -3021 -1.109 -2.658 3.557
O13 1332 402 1572 -2.504 -3.326 1.842
C14 737 -2050 5782 -1.147 -1.731 -0.019
C15 31 1049 -2126 -0.415 -0.973 -0.863
H16 -3565 586 1084 -1.127 2.936 0.285
H17 2362 -535 1211 0.389 2.636 0.470
H18 -1172 -321 1574 1.426 2.238 -2.840
H19 1500 -536 -1742 2.197 -0.080 -1.896
H20 73 -356 546 1.889 0.272 1.187
H21 713 861 -426 0.583 -1.218 2.783
H22 -1353 -479 -462 -1.853 -2.424 -0.354
H23 -142 -85 -877 -0.761 -0.866 -1.861

NC(=O)[C@H]1C=CCC[C@H]1c1ccc([N+](=O)[O-])cc1

Energy above the relaxed shape: 685 meV

atom Fx Fy Fz x y z
N1 -22 26 23 1.864 -1.797 1.032
C2 23 -28 -9 1.371 -0.605 1.463
O3 1 3 -6 2.087 0.358 1.659
C4 -29 -11 23 -0.138 -0.569 1.690
C5 8 -6 34 -0.449 -0.157 3.102
C6 -17 3 -2 -0.972 1.026 3.423
C7 12 2 4 -1.284 2.100 2.423
C8 -31 -18 57 -0.622 1.833 1.076
C9 137 189 70 -0.830 0.374 0.676
C10 -1825 -1521 0 -0.411 0.043 -0.735
C11 -304 -369 -213 0.699 0.644 -1.334
C12 19 40 46 1.102 0.278 -2.612
C13 -210 40 395 0.383 -0.698 -3.283
N14 -85 -106 -43 0.807 -1.095 -4.630
O15 -13 16 41 1.784 -0.536 -5.106
O16 40 45 11 0.160 -1.967 -5.194
C17 -1608 -263 1922 -0.725 -1.314 -2.723
C18 9000 4721 -4847 -1.218 -0.988 -1.392
H19 13 1 -6 2.830 -1.828 0.761
H20 -3 -6 -5 1.251 -2.519 0.705
H21 15 13 -1 -0.530 -1.578 1.529
H22 -1 12 -15 -0.227 -0.878 3.880
H23 7 -1 -7 -1.192 1.234 4.463
H24 -4 1 3 -2.369 2.174 2.303
H25 1 9 4 -0.958 3.064 2.816
H26 13 0 0 0.444 2.039 1.156
H27 -2 5 -14 -1.041 2.487 0.311
H28 16 17 20 -1.900 0.157 0.756
H29 -42 -9 57 1.264 1.391 -0.797
H30 12 8 -11 1.958 0.731 -3.086
H31 100 -36 -221 -1.262 -2.063 -3.282
H32 -5219 -2779 2694 -1.981 -1.395 -0.994

C=C/C=C(/Br)C(=O)C#N

Energy above the relaxed shape: 7314 meV

atom Fx Fy Fz x y z
C1 -1542 -2019 -2074 -1.028 1.681 -1.725
C2 12917 32071 13270 -0.664 0.373 -1.056
C3 -1438 6230 -3748 0.025 0.686 0.166
C4 3840 -776 5379 0.646 -0.197 0.810
Br5 -116 -410 -494 1.655 0.479 2.350
C6 611 225 1169 0.519 -1.604 0.755
O7 -2017 -1593 -2608 -0.230 -2.152 0.031
C8 1225 -3183 3632 1.151 -2.394 1.769
N9 -341 2210 -2478 1.362 -3.177 2.642
H10 617 -4010 192 -1.023 2.929 -1.548
H11 1526 830 2834 -1.613 1.446 -2.794
H12 -14395 -25023 -14813 -1.024 -0.182 -1.421
H13 -888 -4549 -262 0.260 2.001 0.328

FCc1ccc([SiH3])cc1

Energy above the relaxed shape: 262 meV

atom Fx Fy Fz x y z
F1 384 -584 -265 1.798 -3.118 0.895
C2 -1806 942 602 1.132 -2.227 1.665
C3 893 -556 594 0.521 -1.120 0.805
C4 397 -820 1657 -0.176 -0.069 1.409
C5 1019 -1019 -2770 -0.683 0.963 0.695
C6 -904 1269 473 -0.490 0.969 -0.720
Si7 593 -111 1129 -1.202 2.391 -1.767
C8 141 -774 -1220 0.216 -0.058 -1.292
C9 -822 1209 312 0.735 -1.122 -0.551
H10 891 98 -296 0.275 -2.728 2.187
H11 -52 -137 -158 1.810 -1.804 2.415
H12 -19 -97 -415 -0.278 -0.064 2.502
H13 -1149 1653 1115 -1.182 1.743 1.137
H14 14 -101 -72 -2.403 2.942 -1.099
H15 -148 -186 -583 -1.510 1.920 -3.095
H16 -99 -96 -96 -0.209 3.493 -1.838
H17 39 221 459 0.324 -0.115 -2.384
H18 627 -912 -467 1.260 -1.894 -1.026

Brc1ccc(-c2ccncc2)o1

Energy above the relaxed shape: 932 meV

atom Fx Fy Fz x y z
Br1 3 0 3 -2.915 3.583 0.489
C2 -5 -32 25 -1.970 2.058 0.940
C3 -3 34 -29 -1.935 1.320 2.077
C4 6 -23 27 -1.016 0.261 1.807
C5 12 -6 -16 -0.569 0.438 0.533
C6 -181 771 -896 0.362 -0.292 -0.309
C7 -1111 867 1052 0.648 0.120 -1.610
C8 -4356 7980 -3506 1.547 -0.624 -2.364
N9 5792 -11014 5332 2.091 -1.591 -1.977
C10 -904 1893 -1160 1.883 -2.106 -0.675
C11 841 -1021 -142 1.002 -1.439 0.161
O12 -1 6 8 -1.157 1.550 -0.011
H13 0 0 -3 -2.489 1.511 2.978
H14 -3 5 -6 -0.728 -0.529 2.479
H15 -52 24 66 0.183 1.000 -2.027
H16 -175 417 -300 1.782 -0.320 -3.375
H17 158 97 -502 2.388 -2.998 -0.327
H18 -21 1 46 0.821 -1.810 1.159

CO[C@H](CP(C)C)C(=O)O

Energy above the relaxed shape: 423 meV

atom Fx Fy Fz x y z
C1 2143 2913 -468 0.981 -2.105 1.678
O2 -13 396 410 0.484 -1.401 0.528
C3 806 -1478 -1523 1.170 -0.153 0.320
C4 1308 734 543 0.278 0.762 -0.523
P5 -649 -1033 78 -1.197 1.262 0.436
C6 601 535 90 -2.375 -0.085 -0.132
C7 -90 859 -790 -1.766 2.564 -0.659
C8 2564 2632 247 2.471 -0.486 -0.509
O9 -2639 -2402 85 3.404 0.344 -0.574
O10 -1811 330 888 2.533 -1.682 -1.130
H11 -526 -112 164 2.062 -2.313 1.529
H12 -1384 -2189 309 0.446 -2.970 1.759
H13 -167 -399 -256 0.897 -1.459 2.569
H14 -245 113 -27 1.511 0.284 1.259
H15 -72 82 38 0.054 0.283 -1.480
H16 -579 -916 37 0.884 1.697 -0.709
H17 -13 -109 -33 -2.076 -1.023 0.322
H18 7 -63 118 -2.345 -0.163 -1.223
H19 -262 58 119 -3.380 0.163 0.175
H20 160 -36 166 -1.812 2.261 -1.713
H21 -109 -167 -42 -1.111 3.439 -0.575
H22 -213 50 240 -2.766 2.888 -0.398
H23 1182 203 -392 1.641 -2.078 -0.890

C=C/C=C/C=C/C=C\[C@H]1CO1

Energy above the relaxed shape: 374 meV

atom Fx Fy Fz x y z
C1 645 594 -266 4.072 3.289 1.098
C2 -293 -319 2021 2.957 2.578 1.255
C3 815 272 -1289 2.262 1.874 0.235
C4 919 1166 229 1.212 1.063 0.417
C5 -1449 -1149 -608 0.521 0.458 -0.632
C6 -1253 -1399 -1678 -0.604 -0.252 -0.416
C7 1313 1218 2173 -1.348 -0.920 -1.573
C8 316 159 1938 -2.439 -1.680 -1.544
C9 265 1055 -756 -3.199 -2.130 -0.343
C10 836 -705 965 -2.728 -3.129 0.564
O11 -279 -44 -553 -2.765 -1.762 0.987
H12 -180 -78 206 4.583 3.772 1.917
H13 -229 -214 -124 4.544 3.464 0.138
H14 292 205 -815 2.564 2.443 2.291
H15 -344 -187 137 2.687 2.025 -0.764
H16 -469 -318 932 0.838 0.981 1.402
H17 374 216 -315 0.847 0.556 -1.649
H18 36 175 231 -1.003 -0.440 0.565
H19 311 172 -993 -0.893 -0.733 -2.508
H20 -661 -596 -1357 -2.803 -2.037 -2.453
H21 -804 50 34 -4.253 -2.060 -0.474
H22 -68 -182 -107 -1.714 -3.491 0.452
H23 -93 -89 -4 -3.418 -3.780 1.079

C#CC/C=C\CP(C)(C)=O

Energy above the relaxed shape: 1007 meV

atom Fx Fy Fz x y z
C1 183 -1781 1106 0.880 -1.632 3.234
C2 -163 2608 -1592 1.060 -0.567 2.726
C3 -1554 -1849 381 1.093 0.763 1.976
C4 -2841 867 -3232 1.763 0.638 0.661
C5 -956 81 5589 1.209 0.926 -0.590
C6 -590 1356 2115 -0.168 1.445 -0.811
P7 -3989 -553 -87 -1.390 0.261 -1.296
C8 1599 -318 -1273 -0.605 -0.675 -2.590
C9 -324 -989 -1933 -1.498 -0.955 0.102
O10 3486 -1064 937 -2.785 0.825 -1.689
H11 -131 556 -402 0.874 -2.567 3.774
H12 1126 -412 -65 0.039 1.157 1.929
H13 681 1095 1157 1.673 1.433 2.533
H14 1639 -603 170 2.744 0.298 0.647
H15 2072 -457 -3045 1.819 0.784 -1.367
H16 685 -853 -1337 -0.599 1.953 0.135
H17 305 428 -596 -0.242 2.224 -1.546
H18 -1055 781 -182 0.374 -1.161 -2.287
H19 -16 -310 940 -0.432 -0.046 -3.504
H20 -479 -238 157 -1.229 -1.478 -2.947
H21 1443 1362 928 -2.214 -1.787 -0.297
H22 -487 -127 -397 -0.505 -1.324 0.412
H23 -637 419 662 -1.926 -0.481 0.951